**Enthalpies of homolysis of CSCC(=O)N(C)CC=O (computed, isolated molecules, 298.15 K, from a machine-learned potential, ±2 kJ/mol)**

bond  radicals formed             enthalpy of homolysis (kJ/mol)
C-S   [CH3] + CN(CC=O)C(=O)C[S]   317
C-S   C[S] + [CH2]C(=O)N(C)CC=O   295
C-C   [CH2]SC + CN([C]=O)CC=O     334
C-N   CSC[C]=O + C[N]CC=O         386
C-N   CSCC(=O)[N]CC=O + [CH3]     378
C-N   C[N]C(=O)CSC + [CH2]C=O     345
C-C   [CH2]N(C)C(=O)CSC + [CH]=O  320
C-H   [CH2]SCC(=O)N(C)CC=O + [H]  397
C-H   CS[CH]C(=O)N(C)CC=O + [H]   368
C-H   [CH2]N(CC=O)C(=O)CSC + [H]  397
C-H   CSCC(=O)N(C)[CH]C=O + [H]   347
C-H   CSCC(=O)N(C)C[C]=O + [H]    374